Electron affinities of radicals (computed, gas phase, 298.15 K, machine-learned potential, ±2 kJ/mol)

| radical | anion | electron affinity (kJ/mol) |
| --- | --- | --- |
| [O]C1CN(C2CC2)CCO1 | [O-]C1CN(C2CC2)CCO1 | 225 |
| O=C[C]1CCCCC1Cc1ccccc1 | O=C[C-]1CCCCC1Cc1ccccc1 | 177 |
| N#C[C]1CN(S)CCO1 | N#C[C-]1CN(S)CCO1 | 156 |
| N#CC1CN([S])CCO1 | N#CC1CN([S-])CCO1 | 185 |
| CN(C)[CH]C(=O)NCCN | CN(C)[CH-]C(=O)NCCN | 128 |
| CN(C)CC(=O)[N]CCN | CN(C)CC(=O)[N-]CCN | 282 |
| CN(C)CC(=O)NCC[NH] | CN(C)CC(=O)NCC[NH-] | 128 |
| [CH2]C(=O)OCC(=O)CCc1ccccc1 | [CH2-]C(=O)OCC(=O)CCc1ccccc1 | 215 |
| CC(=O)O[CH]C(=O)CCc1ccccc1 | CC(=O)O[CH-]C(=O)CCc1ccccc1 | 207 |
| CC(=O)OCC(=O)[CH]Cc1ccccc1 | CC(=O)OCC(=O)[CH-]Cc1ccccc1 | 215 |